## Calculated conformers (isolated molecules, atoms numbered as in the SMILES, hydrogens last, ±0.004 eV)

### O=C(CCS[C@@H]1CC[C@@H](Cl)[C@@H](CCO)C1)c1ccccc1

conformer: shape | energy above the lowest (eV)
1: O1-C2-C3-C4 105°; C2-C3-C4-S5 -67°; C3-C4-S5-C6 87°; C4-S5-C6-C7 -136°; C9-C11-C12-C13 180°; S5 on C6 equatorial; Cl10 on C9 equatorial; C12 on C11 axial | 0.000
2: O1-C2-C3-C4 -1°; C2-C3-C4-S5 -174°; C3-C4-S5-C6 -64°; C4-S5-C6-C7 -60°; C9-C11-C12-C13 -81°; S5 on C6 axial; Cl10 on C9 axial; C12 on C11 equatorial | 0.077
3: O1-C2-C3-C4 -76°; C2-C3-C4-S5 -67°; C3-C4-S5-C6 89°; C4-S5-C6-C7 -144°; C9-C11-C12-C13 97°; S5 on C6 equatorial; Cl10 on C9 equatorial; C12 on C11 axial; hydrogen bond O14-H···O1 1.95 Å | 0.089
4: O1-C2-C3-C4 103°; C2-C3-C4-S5 168°; C3-C4-S5-C6 -76°; C4-S5-C6-C7 -80°; C9-C11-C12-C13 173°; S5 on C6 equatorial; Cl10 on C9 equatorial; C12 on C11 axial | 0.105
5: O1-C2-C3-C4 -17°; C2-C3-C4-S5 -78°; C3-C4-S5-C6 145°; C4-S5-C6-C7 -75°; C9-C11-C12-C13 177°; S5 on C6 equatorial; Cl10 on C9 equatorial; C12 on C11 axial | 0.175

### O=C(CCS[C@@H]1CC[C@@H](Cl)[C@H](CCO)C1)c1ccccc1

1: O1-C2-C3-C4 93°; C2-C3-C4-S5 -167°; C3-C4-S5-C6 56°; C4-S5-C6-C7 169°; C9-C11-C12-C13 -173°; S5 on C6 equatorial; Cl10 on C9 equatorial; C12 on C11 equatorial; hydrogen bond O14-H···O1 2.00 Å | 0.000
2: O1-C2-C3-C4 65°; C2-C3-C4-S5 80°; C3-C4-S5-C6 -115°; C4-S5-C6-C7 -166°; C9-C11-C12-C13 -165°; S5 on C6 equatorial; Cl10 on C9 equatorial; C12 on C11 equatorial; hydrogen bond O14-H···O1 2.12 Å | 0.023
3: O1-C2-C3-C4 19°; C2-C3-C4-S5 176°; C3-C4-S5-C6 -63°; C4-S5-C6-C7 96°; C9-C11-C12-C13 -41°; S5 on C6 equatorial; Cl10 on C9 equatorial; C12 on C11 equatorial | 0.158
4: O1-C2-C3-C4 0°; C2-C3-C4-S5 180°; C3-C4-S5-C6 173°; C4-S5-C6-C7 60°; C9-C11-C12-C13 -55°; S5 on C6 equatorial; Cl10 on C9 equatorial; C12 on C11 equatorial | 0.174
5: O1-C2-C3-C4 0°; C2-C3-C4-S5 179°; C3-C4-S5-C6 176°; C4-S5-C6-C7 59°; C9-C11-C12-C13 107°; S5 on C6 equatorial; Cl10 on C9 equatorial; C12 on C11 equatorial | 0.189

### O=C(CCS[C@@H]1CC[C@H](Cl)[C@@H](CCO)C1)c1ccccc1

1: O1-C2-C3-C4 113°; C2-C3-C4-S5 -47°; C3-C4-S5-C6 -54°; C4-S5-C6-C7 -61°; C9-C11-C12-C13 -179°; S5 on C6 axial; Cl10 on C9 equatorial; C12 on C11 equatorial | 0.000
2: O1-C2-C3-C4 -124°; C2-C3-C4-S5 52°; C3-C4-S5-C6 -170°; C4-S5-C6-C7 177°; C9-C11-C12-C13 45°; S5 on C6 axial; Cl10 on C9 equatorial; C12 on C11 equatorial | 0.002
3: O1-C2-C3-C4 18°; C2-C3-C4-S5 76°; C3-C4-S5-C6 -170°; C4-S5-C6-C7 -172°; C9-C11-C12-C13 -162°; hydrogen bond O14-H···O1 1.91 Å | 0.024
4: O1-C2-C3-C4 -1°; C2-C3-C4-S5 -179°; C3-C4-S5-C6 -70°; C4-S5-C6-C7 -68°; C9-C11-C12-C13 -65°; S5 on C6 axial; Cl10 on C9 equatorial; C12 on C11 equatorial | 0.061
5: O1-C2-C3-C4 125°; C2-C3-C4-S5 -52°; C3-C4-S5-C6 169°; C4-S5-C6-C7 -56°; C9-C11-C12-C13 -65°; S5 on C6 axial; Cl10 on C9 equatorial; C12 on C11 equatorial | 0.079

### O=C(CCS[C@@H]1CC[C@H](Cl)[C@H](CCO)C1)c1ccccc1

1: O1-C2-C3-C4 14°; C2-C3-C4-S5 78°; C3-C4-S5-C6 -146°; C4-S5-C6-C7 -66°; C9-C11-C12-C13 50°; S5 on C6 equatorial; Cl10 on C9 axial; C12 on C11 equatorial | 0.000
2: O1-C2-C3-C4 115°; C2-C3-C4-S5 -45°; C3-C4-S5-C6 -54°; C4-S5-C6-C7 -63°; C9-C11-C12-C13 54°; S5 on C6 equatorial; Cl10 on C9 axial; C12 on C11 equatorial | 0.015
3: O1-C2-C3-C4 -97°; C2-C3-C4-S5 -175°; C3-C4-S5-C6 -60°; C4-S5-C6-C7 -59°; C9-C11-C12-C13 162°; S5 on C6 equatorial; Cl10 on C9 axial; C12 on C11 equatorial | 0.020
4: O1-C2-C3-C4 0°; C2-C3-C4-S5 178°; C3-C4-S5-C6 173°; C4-S5-C6-C7 57°; C9-C11-C12-C13 54°; S5 on C6 equatorial; Cl10 on C9 axial; C12 on C11 equatorial | 0.040
5: O1-C2-C3-C4 -98°; C2-C3-C4-S5 -174°; C3-C4-S5-C6 -61°; C4-S5-C6-C7 -61°; C9-C11-C12-C13 81°; S5 on C6 equatorial; Cl10 on C9 axial; C12 on C11 equatorial | 0.054

### O=C(CCc1ccccc1)N1CCCS[C@@H]1CCCc1cocn1

1: O1-C2-C3-C4 21°; C2-C3-C4-C5 75°; C3-C4-C5-C6 -94°; O1-C2-N11-C12 5°; S15-C16-C17-C18 -178° | 0.000
2: O1-C2-C3-C4 97°; C2-C3-C4-C5 -179°; C3-C4-C5-C6 76°; O1-C2-N11-C12 -179°; S15-C16-C17-C18 67° | 0.027
3: O1-C2-C3-C4 4°; C2-C3-C4-C5 178°; C3-C4-C5-C6 -88°; O1-C2-N11-C12 9°; S15-C16-C17-C18 177° | 0.073
4: O1-C2-C3-C4 2°; C2-C3-C4-C5 178°; C3-C4-C5-C6 -91°; O1-C2-N11-C12 -176°; S15-C16-C17-C18 59° | 0.174
5: O1-C2-C3-C4 -12°; C2-C3-C4-C5 -77°; C3-C4-C5-C6 95°; O1-C2-N11-C12 -173°; S15-C16-C17-C18 66° | 0.225

### O=C(CCc1ccccc1)c1ncccc1O

1: O1-C2-C3-C4 74°; C2-C3-C4-C5 58°; C3-C4-C5-C6 80°; O1-C2-C11-N12 177°; C15-C16-O17-H30 -179°; hydrogen bond O17-H···O1 1.70 Å | 0.000
2: O1-C2-C3-C4 -18°; C2-C3-C4-C5 -73°; C3-C4-C5-C6 102°; O1-C2-C11-N12 -179°; C15-C16-O17-H30 180°; hydrogen bond O17-H···O1 1.71 Å | 0.003
3: O1-C2-C3-C4 0°; C2-C3-C4-C5 -179°; C3-C4-C5-C6 -89°; O1-C2-C11-N12 180°; C15-C16-O17-H30 -180°; hydrogen bond O17-H···O1 1.71 Å | 0.008
4: O1-C2-C3-C4 97°; C2-C3-C4-C5 179°; C3-C4-C5-C6 -88°; O1-C2-C11-N12 -180°; C15-C16-O17-H30 180°; hydrogen bond O17-H···O1 1.71 Å | 0.010
5: O1-C2-C3-C4 40°; C2-C3-C4-C5 67°; C3-C4-C5-C6 80°; O1-C2-C11-N12 179°; C15-C16-O17-H30 180°; hydrogen bond O17-H···O1 1.70 Å | 0.015